Electron affinities of radicals, computed (isolated molecules, 298.15 K, machine-learned potential, ±1.8 kJ/mol)

radical: anion; electron affinity (kJ/mol)
[C]#CCOCCC: [C-]#CCOCCC; 302.4
[C]#CCOCCO: [C-]#CCOCCO; 319.8
C#CCOCC[O]: C#CCOCC[O-]; 210.9